Tautomers (computed, isolated molecules, 298.15 K, ±0.02 eV):

| tautomer A | tautomer B | ΔH (A to B) (eV) | ΔG (A to B) (eV) |
| --- | --- | --- | --- |
| COC(=O)CC=CC#N | COC(O)=CC=CC#N | 0.704 | 0.721 |
| COC(=O)CC=CC(C)(C)C | COC(O)=CC=CC(C)(C)C | 0.880 | 0.886 |
| COC(=O)CC=CC(C)=O | COC(=O)C=CCC(C)=O | 0.014 | 0.011 |
| COC(=O)CC=CC(C)=O | C=C(O)CC=CC(=O)OC | 0.504 | 0.524 |
| COC(=O)CC=CC(C)=O | COC(O)=CC=CC(C)=O | 0.770 | 0.786 |
| COC(=O)CC=CC(C)=O | C=C(O)C=CCC(=O)OC | 0.463 | 0.485 |
| COC(=O)CC=CC(C)C | COC(O)=CC=CC(C)C | 0.877 | 0.884 |
| COC(=O)CC=CC1CC1 | COC(O)=CC=CC1CC1 | 0.904 | 0.913 |
| COC(=O)CC=CC=O | COC(=O)C=CC=CO | 0.165 | 0.186 |
| COC(=O)CC=CC=O | COC(O)=CC=CC=O | 0.886 | 0.884 |
| COC(=O)CC=CC=O | COC(=O)C=CCC=O | 0.078 | 0.090 |
| COC(=O)CC=CCN | COC(O)=CC=CCN | 0.804 | 0.863 |
| COC(=O)CC=CCO | COC(O)=CC=CCO | 0.925 | 0.873 |
| COC(=O)CC=CCc1ccccc1 | COC(O)=CC=CCc1ccccc1 | 0.877 | 0.889 |
| COC(=O)CC=CF | COC(O)=CC=CF | 0.846 | 0.861 |
| COC(=O)CC=CN | COC(=O)CCC=N | -0.047 | -0.057 |
| COC(=O)CC=CN | COC(O)=CC=CN | 0.922 | 0.934 |
| COC(=O)CC=CN | COC(O)=CCC=N | 0.971 | 1.001 |
| COC(=O)CC=CNC(C)=O | COC(O)=CC=CNC(C)=O | 0.989 | 0.958 |
| COC(=O)CC=CNC(C)=O | COC(O)=CC=CN=C(C)O | 1.487 | 1.469 |
| COC(=O)CC=CNC(C)=O | COC(O)=CCC=NC(C)=O | 1.355 | 1.361 |
| COC(=O)CC=CNC(C)=O | C=C(O)NC=CCC(=O)OC | 1.096 | 1.108 |